## Dissociation curves, calculated (gas phase, molecules kept rigid in the shapes that they have in contact, zero with the same shapes far apart, from a machine-learned potential, ±0.4 kJ/mol)

### CC[C@@H](Cl)SC and OC=O, S···H

{"distance_angstrom": 1.88, "energy_kj_per_mol": -13}
{"distance_angstrom": 2.08, "energy_kj_per_mol": -30}
{"distance_angstrom": 2.28, "energy_kj_per_mol": -34}
{"distance_angstrom": 2.48, "energy_kj_per_mol": -32}
{"distance_angstrom": 2.68, "energy_kj_per_mol": -28}
{"distance_angstrom": 2.98, "energy_kj_per_mol": -21}
{"distance_angstrom": 3.28, "energy_kj_per_mol": -15}
{"distance_angstrom": 3.78, "energy_kj_per_mol": -9}
{"distance_angstrom": 4.28, "energy_kj_per_mol": -5}
{"distance_angstrom": 5.28, "energy_kj_per_mol": -2}
{"distance_angstrom": 6.28, "energy_kj_per_mol": -1}
{"distance_angstrom": 8.28, "energy_kj_per_mol": 0}

### CC(C)=O and OC=O, O···H

{"distance_angstrom": 1.36, "energy_kj_per_mol": -11}
{"distance_angstrom": 1.56, "energy_kj_per_mol": -40}
{"distance_angstrom": 1.76, "energy_kj_per_mol": -45}
{"distance_angstrom": 1.96, "energy_kj_per_mol": -42}
{"distance_angstrom": 2.16, "energy_kj_per_mol": -37}
{"distance_angstrom": 2.46, "energy_kj_per_mol": -28}
{"distance_angstrom": 2.76, "energy_kj_per_mol": -20}
{"distance_angstrom": 3.26, "energy_kj_per_mol": -12}
{"distance_angstrom": 3.76, "energy_kj_per_mol": -8}
{"distance_angstrom": 4.76, "energy_kj_per_mol": -4}
{"distance_angstrom": 5.76, "energy_kj_per_mol": -2}
{"distance_angstrom": 7.76, "energy_kj_per_mol": -1}

### [SiH3]C1C=CC=C1 and C=O, C···C

{"distance_angstrom": 2.97, "energy_kj_per_mol": -7}
{"distance_angstrom": 3.17, "energy_kj_per_mol": -15}
{"distance_angstrom": 3.37, "energy_kj_per_mol": -17}
{"distance_angstrom": 3.57, "energy_kj_per_mol": -16}
{"distance_angstrom": 3.77, "energy_kj_per_mol": -14}
{"distance_angstrom": 4.07, "energy_kj_per_mol": -10}
{"distance_angstrom": 4.37, "energy_kj_per_mol": -8}
{"distance_angstrom": 4.87, "energy_kj_per_mol": -5}
{"distance_angstrom": 5.37, "energy_kj_per_mol": -3}
{"distance_angstrom": 6.37, "energy_kj_per_mol": -1}
{"distance_angstrom": 7.37, "energy_kj_per_mol": -1}
{"distance_angstrom": 9.37, "energy_kj_per_mol": 0}

### N#CCCF and CCO, C···O

{"distance_angstrom": 2.58, "energy_kj_per_mol": -14}
{"distance_angstrom": 2.78, "energy_kj_per_mol": -24}
{"distance_angstrom": 2.98, "energy_kj_per_mol": -27}
{"distance_angstrom": 3.18, "energy_kj_per_mol": -26}
{"distance_angstrom": 3.38, "energy_kj_per_mol": -23}
{"distance_angstrom": 3.68, "energy_kj_per_mol": -18}
{"distance_angstrom": 3.98, "energy_kj_per_mol": -14}
{"distance_angstrom": 4.48, "energy_kj_per_mol": -10}
{"distance_angstrom": 4.98, "energy_kj_per_mol": -7}
{"distance_angstrom": 5.98, "energy_kj_per_mol": -3}
{"distance_angstrom": 6.98, "energy_kj_per_mol": -2}
{"distance_angstrom": 8.98, "energy_kj_per_mol": -1}

### Nc1ccccc1 and C=CC=O, H···O

{"distance_angstrom": 1.73, "energy_kj_per_mol": -12}
{"distance_angstrom": 1.93, "energy_kj_per_mol": -23}
{"distance_angstrom": 2.13, "energy_kj_per_mol": -26}
{"distance_angstrom": 2.33, "energy_kj_per_mol": -24}
{"distance_angstrom": 2.53, "energy_kj_per_mol": -22}
{"distance_angstrom": 2.83, "energy_kj_per_mol": -17}
{"distance_angstrom": 3.13, "energy_kj_per_mol": -13}
{"distance_angstrom": 3.63, "energy_kj_per_mol": -8}
{"distance_angstrom": 4.13, "energy_kj_per_mol": -6}
{"distance_angstrom": 5.13, "energy_kj_per_mol": -3}
{"distance_angstrom": 6.13, "energy_kj_per_mol": -1}
{"distance_angstrom": 8.13, "energy_kj_per_mol": -1}

### C=C[C@@H](C)C#N and COC=O, C···C

{"distance_angstrom": 3.11, "energy_kj_per_mol": -13}
{"distance_angstrom": 3.31, "energy_kj_per_mol": -22}
{"distance_angstrom": 3.51, "energy_kj_per_mol": -24}
{"distance_angstrom": 3.71, "energy_kj_per_mol": -23}
{"distance_angstrom": 3.91, "energy_kj_per_mol": -20}
{"distance_angstrom": 4.21, "energy_kj_per_mol": -16}
{"distance_angstrom": 4.51, "energy_kj_per_mol": -13}
{"distance_angstrom": 5.01, "energy_kj_per_mol": -9}
{"distance_angstrom": 5.51, "energy_kj_per_mol": -6}
{"distance_angstrom": 6.51, "energy_kj_per_mol": -3}
{"distance_angstrom": 7.51, "energy_kj_per_mol": -2}
{"distance_angstrom": 9.51, "energy_kj_per_mol": -1}